**Enthalpies of isomers, calculated (isolated molecules, 298.15 K, ±0.012 eV)**

C10H11NO4Si:

isomer: relative enthalpy (eV)
O=C(/C=C/c1ccc([N+](=O)[O-])cc1)OC[SiH3]: 0.000
O=C(/C=C\c1ccc([N+](=O)[O-])cc1)OC[SiH3]: 0.210

C8H12ClN5O4S:

O=[N+]([O-])[C@@H]1C[C@H](Cl)C[C@H](NS(=O)(=O)c2cn[nH]n2)C1: 0.100
O=[N+]([O-])[C@@H]1C[C@@H](Cl)C[C@H](NS(=O)(=O)c2cn[nH]n2)C1: 0.064
O=[N+]([O-])[C@@H]1C[C@@H](Cl)C[C@@H](NS(=O)(=O)c2cn[nH]n2)C1: 0.000
O=[N+]([O-])[C@@H]1C[C@H](Cl)C[C@@H](NS(=O)(=O)c2cn[nH]n2)C1: 0.027